**Tautomers (computed, isolated molecules, 298.15 K, ±1.7 kJ/mol)**

| tautomer A | tautomer B | ΔH (A to B) (kJ/mol) | ΔG (A to B) (kJ/mol) | B at equilibrium (%) |
| --- | --- | --- | --- | --- |
| Sc1nccnn1 | S=c1nccn[nH]1 | 3 | 3 | 20 |
| Sc1nccnn1 | S=c1nncc[nH]1 | 46 | 45 | <1 |
| C#CCCc1cccc(O)c1 | C#CCC=C1CC=CC(=O)C1 | 97 | 96 | <1 |
| C#CCCc1cccc(O)c1 | C#CCC=C1C=CCC(O)=C1 | 106 | 106 | <1 |
| C#CCCc1cccc(O)c1 | C#CCC=C1C=C(O)C=CC1 | 122 | 121 | <1 |
| C#CCCc1cccc(O)c1 | C#CCCC1=CC=CC(=O)C1 | 71 | 71 | <1 |
| C=Cc1nc(O)c[nH]1 | CCC1=NC(=O)C=N1 | 36 | 34 | <1 |
| C=Cc1nc(O)c[nH]1 | C=CC1=NCC(O)=N1 | 22 | 23 | <1 |
| C=Cc1nc(O)c[nH]1 | C=CC1=NC(=O)CN1 | 1 | 0 | 50 |
| C=Cc1nc(O)c[nH]1 | C=Cc1ncc(O)[nH]1 | 19 | 18 | <1 |
| CSc1cc(C(N)=O)ccn1 | CSc1cc(C(=N)O)ccn1 | 47 | 49 | <1 |
| O=C1C=CCC(CO)C1 | O=C1CC=CC(CO)C1 | 12 | 13 | <1 |
| O=C1C=CCC(CO)C1 | OCC1C=C(O)C=CC1 | 50 | 50 | <1 |
| O=C1C=CCC(CO)C1 | OCC1C=CCC(O)=C1 | 46 | 46 | <1 |
| O=C1C=CCC(CO)C1 | OCC1C=CC=C(O)C1 | 44 | 45 | <1 |
| NC(=O)C1CN(C(F)(F)F)CCO1 | N=C(O)C1CN(C(F)(F)F)CCO1 | 53 | 54 | <1 |
| NC(=O)C1CN(C(F)(F)F)CCO1 | NC(O)=C1CN(C(F)(F)F)CCO1 | 107 | 105 | <1 |
| C=CC(C)OC(C)=O | C=CC(C)OC(=C)O | 109 | 112 | <1 |